Enthalpies of homolysis (computed, gas phase, 298.15 K, ±0.02 eV):

**Fc1ccc(Cc2ccccc2)cn1**

bond: radicals formed | enthalpy of homolysis (eV)
- C-H: Fc1ccc([CH]c2ccccc2)cn1 + hydrogen atom ([H]) | 3.620
- C-C: [CH2]c1ccc(F)nc1 + phenyl radical ([c]1ccccc1) | 3.959
- C-C: Fc1cc[c]cn1 + benzyl radical ([CH2]c1ccccc1) | 4.020
- C-H: Fc1ccc(Cc2ccccc2)[c]n1 + hydrogen atom ([H]) | 4.706
- C-H: Fc1ccc(Cc2c[c]ccc2)cn1 + hydrogen atom ([H]) | 4.885
- C-H: Fc1ccc(Cc2[c]cccc2)cn1 + hydrogen atom ([H]) | 4.896
- C-H: Fc1ccc(Cc2cc[c]cc2)cn1 + hydrogen atom ([H]) | 4.901
- C-H: Fc1c[c]c(Cc2ccccc2)cn1 + hydrogen atom ([H]) | 4.906
- C-H: Fc1[c]cc(Cc2ccccc2)cn1 + hydrogen atom ([H]) | 4.972
- C-F: fluorine atom ([F]) + [c]1ccc(Cc2ccccc2)cn1 | 5.478

**Fc1ccc(S)cn1**

- S-H: Fc1ccc([S])cn1 + hydrogen atom ([H]) | 3.468
- C-S: Fc1cc[c]cn1 + sulfanyl radical ([SH]) | 3.832
- C-H: Fc1ccc(S)[c]n1 + hydrogen atom ([H]) | 4.711
- C-H: Fc1c[c]c(S)cn1 + hydrogen atom ([H]) | 4.916
- C-H: Fc1[c]cc(S)cn1 + hydrogen atom ([H]) | 4.983
- C-F: fluorine atom ([F]) + Sc1cc[c]nc1 | 5.473